**Enthalpies of isomers, computed (gas phase, 298.15 K, from a machine-learned potential, ±0.4 kcal/mol)**

C6H6S2:

| isomer | relative enthalpy (kcal/mol) |
| --- | --- |
| Sc1ccccc1S | 0.0 |
| Sc1cccc(S)c1 | 0.7 |
| Sc1ccc(S)cc1 | 1.2 |
| c1cc2c(s1)SCC2 | 7.1 |
| CC(=S)c1cccs1 | 10.0 |
| S/C=C/c1cccs1 | 15.7 |
| C=Cc1ccc(S)s1 | 16.8 |
| C=Cc1cscc1S | 17.5 |
| c1csc([C@H]2CS2)c1 | 18.5 |
| S=CCc1cccs1 | 20.4 |
| Cc1scc2c1CS2 | 27.7 |

C13H11FS:

| isomer | relative enthalpy (kcal/mol) |
| --- | --- |
| C#C[C@H](C=C)S/C=C/c1ccc(F)cc1 | 0.0 |
| C#C[C@H](C=C)S/C=C\c1ccc(F)cc1 | 0.5 |

C7H9BrNP:

| isomer | relative enthalpy (kcal/mol) |
| --- | --- |
| CP(C)c1ccc(Br)cn1 | 0.0 |
| CP(C)c1ncccc1Br | 1.7 |